## Bracelet cut from germanium, Ge44H72, heated, 1.5 ps at each temperature, calculated

temperature (K)	bonds left from before heating	pieces	outcome
300	100%	1	holds its shape
700	100%	1	holds its shape
1100	100%	1	holds its shape
1600	100%	1	holds its shape
2200	100%	1	bends but holds

* * *

## Elephant cut from different solids and heated, 1.5 ps at each temperature

| cut from | atoms | 300 K | 700 K | 1100 K | 1600 K | 2200 K |
| --- | --- | --- | --- | --- | --- | --- |
| silicon | H64Si81 | holds its shape | holds its shape | holds its shape | holds its shape | holds its shape |
| zinc sulfide | Zn21S21 | bends but holds | bends but holds | rearranges | rearranges | loses its order |
| germanium | Ge76H68 | holds its shape | holds its shape | holds its shape | holds its shape | loses a piece |
| silicon carbide | C35H62Si38 | holds its shape | holds its shape | holds its shape | holds its shape | holds its shape |
| table salt | Na34Cl34 | holds its shape | bends but holds | rearranges | loses its order | loses its order |
| gallium nitride | Ga24N24 | holds its shape | loses a piece | loses a piece | loses a piece | loses its order and sheds a piece |
| diamond | C83H72 | holds its shape | holds its shape | holds its shape | holds its shape | holds its shape |
| magnesium oxide | Mg35O35 | holds its shape | holds its shape | holds its shape | holds its shape | bends but holds |
| zinc oxide | Zn18O18 | bends but holds | bends but holds | rearranges | rearranges | rearranges |

* * *

## Rocket cut from silicon, H50Si35, heated, 1.5 ps at each temperature

| temperature (K) | bonds left from before heating | pieces | outcome |
| --- | --- | --- | --- |
| 300 | 100% | 1 | holds its shape |
| 700 | 100% | 1 | holds its shape |
| 1100 | 100% | 1 | holds its shape |
| 1600 | 100% | 1 | holds its shape |
| 2200 | 99% | 1 | holds its shape |

* * *

## Stool cut from copper, Cu34

Root-mean-square spreads of the atoms along three axes (Å): as cut 3.0 × 2.8 × 2.4, relaxed 2.3 × 2.2 × 1.7

Energy released: 23.3 eV, error not measured